Geometry and vibrations, computed (gas phase, Å, at the energy minimum):

**C[Si](C)(CB(O)O)OC(=O)c1nnon1, C5H10BN3O5Si**

Harmonic vibrations (cm^-1): 20, 27, 33, 40, 77, 88, 100, 143, 145, 157, 177, 186, 213, 240, 259, 286, 344, 363, 447, 491, 529, 554, 606, 625, 655, 658, 685, 687, 708, 744, 762, 774, 808, 814, 823, 848, 856, 880, 963, 1005, 1031, 1040, 1044, 1087, 1095, 1230, 1296, 1301, 1352, 1371, 1418, 1441, 1458, 1460, 1465, 1475, 1488, 1558, 1782, 3032, 3037, 3045, 3108, 3112, 3125, 3127, 3130, 3852, 3894
Zero-point energy: 109.6 kcal/mol
Entropy at 298.15 K (vibrations below 60 cm^-1 counted as 60): 559.6 J/(mol K)
Rotational constants (GHz): 1.294, 0.240, 0.223

25
C[Si](C)(CB(O)O)OC(=O)c1nnon1
C -0.45 -1.89 -2.84
O -0.47 -2.22 -0.51
H 0.16 2.71 -0.96
C -1.17 0.55 1.15
O -0.65 2.33 2.86
N -0.24 -1.15 -3.89
C 1.77 -0.37 1.03
N -0.93 -3.21 -4.44
H 1.47 -1.38 1.28
H 1.03 2.88 0.56
H 2.05 0.14 1.95
H -1.10 -0.74 3.47
C -0.27 -1.47 -1.43
Si 0.41 0.55 0.17
O -0.90 0.17 3.70
B -0.92 1.01 2.62
O -0.53 -1.95 -4.93
H -1.85 1.26 0.66
C 0.92 2.26 -0.33
H -0.50 2.50 3.80
N -0.88 -3.16 -3.19
H -1.60 -0.44 1.10
O 0.12 -0.21 -1.34
H 2.66 -0.42 0.40
H 1.86 2.25 -0.87

**C[Si](C)(CB(O)O)O[C@H](c1cnsn1)c1cnc[nH]1, C9H15BN4O3SSi**

Harmonic vibrations (cm^-1): 18, 29, 44, 47, 66, 76, 78, 84, 107, 139, 145, 149, 161, 180, 210, 222, 253, 286, 295, 333, 353, 385, 444, 476, 517, 534, 569, 584, 635, 654, 676, 680, 692, 696, 715, 716, 762, 771, 778, 784, 809, 824, 832, 837, 840, 859, 866, 874, 884, 915, 934, 995, 1000, 1030, 1033, 1088, 1102, 1110, 1137, 1139, 1219, 1254, 1271, 1295, 1300, 1307, 1341, 1345, 1358, 1387, 1396, 1430, 1449, 1454, 1455, 1461, 1465, 1469, 1511, 1517, 1619, 3000, 3020, 3026, 3030, 3070, 3107, 3112, 3113, 3120, 3229, 3252, 3264, 3656, 3690, 3911
Zero-point energy: 160.6 kcal/mol
Entropy at 298.15 K (vibrations below 60 cm^-1 counted as 60): 626.1 J/(mol K)
Rotational constants (GHz): 0.371, 0.270, 0.171

34
C[Si](C)(CB(O)O)O[C@H](c1cnsn1)c1cnc[nH]1
C 2.37 -0.99 0.67
Si 0.71 -1.46 -0.03
H 2.98 -0.47 -0.07
H -0.08 0.77 1.36
C -0.26 1.04 0.31
B -1.61 -3.00 0.64
C 0.70 2.12 -0.06
H 1.41 3.18 1.73
O -1.67 -4.36 0.47
C -2.16 2.81 -0.01
N -2.68 0.61 0.33
H 2.28 -0.33 1.54
H 1.34 -3.45 -1.33
O -2.68 -2.31 0.17
N -3.48 2.92 -0.04
C 0.87 -2.49 -1.56
C -0.34 -2.29 1.27
N 1.00 2.38 -1.37
H -0.65 -1.53 1.98
H 1.48 -1.99 -2.31
N 2.10 3.88 -0.18
O -0.08 -0.08 -0.54
H 0.29 -3.00 1.82
H 2.91 -1.88 0.99
H -2.61 -1.35 0.27
H 2.26 3.84 -2.30
C 1.39 3.06 0.66
C 1.85 3.44 -1.38
H -0.11 -2.69 -1.99
H 0.70 1.82 -2.15
S -4.08 1.43 0.19
H -0.92 -4.81 0.83
H -1.54 3.69 -0.13
C -1.70 1.49 0.20